Calculated bond lengths and angles (isolated molecules, atoms numbered as in the SMILES, hydrogens last)

N[C@]12CCC[C@H]1C[C@@H]([C@@H](C(F)F)[C@@H]1CCNC1)CC2

bond: length (Å)
- N1-C2: 1.468
- C2-C3: 1.531
- C3-C4: 1.542
- C4-C5: 1.548
- C5-C6: 1.533
- C6-C7: 1.529
- C7-C8: 1.527
- C8-C9: 1.540
- C9-C10: 1.513
- C10-F11: 1.364
- C10-F12: 1.364
- C9-C13: 1.538
- C13-C14: 1.555
- C14-C15: 1.531
- C15-N16: 1.463
- N16-C17: 1.459
- C8-C18: 1.527
- C18-C19: 1.524
- C6-C2: 1.536
- C17-C13: 1.535
- C19-C2: 1.529
- N1-H20: 1.013
- N1-H21: 1.014
- C3-H22: 1.091
- C3-H23: 1.090
- C4-H24: 1.087
- C4-H25: 1.089
- C5-H26: 1.091
- C5-H27: 1.087
- C6-H28: 1.095
- C7-H29: 1.093
- C7-H30: 1.095
- C8-H31: 1.096
- C9-H32: 1.096
- C10-H33: 1.089
- C13-H34: 1.089
- C14-H35: 1.088
- C14-H36: 1.088
- C15-H37: 1.088
- C15-H38: 1.097
- N16-H39: 1.011
- C17-H40: 1.090
- C17-H41: 1.096
- C18-H42: 1.092
- C18-H43: 1.093
- C19-H44: 1.095
- C19-H45: 1.094

angle: value (degrees)
- N1-C2-C3: 106.7
- N1-C2-C6: 107.3
- N1-C2-C19: 112.1
- C3-C2-C6: 102.5
- C3-C2-C19: 114.5
- C6-C2-C19: 112.9
- C2-C3-C4: 105.2
- C3-C4-C5: 106.1
- C4-C5-C6: 105.3
- C5-C6-C7: 111.0
- C5-C6-C2: 103.3
- C7-C6-C2: 111.9
- C6-C7-C8: 112.7
- C7-C8-C9: 113.6

N[C@]12CCC[C@H]1CC[C@@H]2C#CCCOC(=O)[C@H]1C[C@H]2CCCC[C@@H]21

bond: length (Å)
- N1-C2: 1.454
- C2-C3: 1.534
- C3-C4: 1.528
- C4-C5: 1.530
- C5-C6: 1.533
- C6-C7: 1.536
- C7-C8: 1.523
- C8-C9: 1.532
- C9-C10: 1.456
- C10#C11: 1.208
- C11-C12: 1.461
- C12-C13: 1.524
- C13-O14: 1.433
- O14-C15: 1.348
- C15=O16: 1.206
- C15-C17: 1.496
- C17-C18: 1.564
- C18-C19: 1.543
- C19-C20: 1.509
- C20-C21: 1.540
- C21-C22: 1.539
- C22-C23: 1.540
- C23-C24: 1.509
- C6-C2: 1.562
- C24-C17: 1.537
- C9-C2: 1.568
- C24-C19: 1.527
- N1-H25: 1.015
- N1-H26: 1.014
- C3-H27: 1.091
- C3-H28: 1.091
- C4-H29: 1.089
- C4-H30: 1.093
- C5-H31: 1.091
- C5-H32: 1.091
- C6-H33: 1.090
- C7-H34: 1.090
- C7-H35: 1.094
- C8-H36: 1.092
- C8-H37: 1.090
- C9-H38: 1.095
- C12-H39: 1.091
- C12-H40: 1.092
- C13-H41: 1.087
- C13-H42: 1.087
- C17-H43: 1.092
- C18-H44: 1.086
- C18-H45: 1.091
- C19-H46: 1.097
- C20-H47: 1.091
- C20-H48: 1.093
- C21-H49: 1.091
- C21-H50: 1.094
- C22-H51: 1.091
- C22-H52: 1.094
- C23-H53: 1.092
- C23-H54: 1.094
- C24-H55: 1.096

angle: value (degrees)
- N1-C2-C3: 110.5
- N1-C2-C6: 110.3
- N1-C2-C9: 114.9
- C3-C2-C6: 105.5
- C3-C2-C9: 111.2
- C6-C2-C9: 103.8
- C2-C3-C4: 104.5
- C3-C4-C5: 102.4
- C4-C5-C6: 103.7
- C5-C6-C7: 114.4
- C5-C6-C2: 105.5
- C7-C6-C2: 106.5
- C6-C7-C8: 104.3
- C7-C8-C9: 101.9

N[C@]12CCC[C@H]1O[C@@H](C(=O)O)C2

bond: length (Å)
- N1-C2: 1.458
- C2-C3: 1.535
- C3-C4: 1.528
- C4-C5: 1.530
- C5-C6: 1.519
- C6-O7: 1.435
- O7-C8: 1.420
- C8-C9: 1.515
- C9=O10: 1.198
- C9-O11: 1.339
- C8-C12: 1.523
- C6-C2: 1.556
- C12-C2: 1.543
- N1-H13: 1.013
- N1-H14: 1.014
- C3-H15: 1.091
- C3-H16: 1.090
- C4-H17: 1.088
- C4-H18: 1.092
- C5-H19: 1.088
- C5-H20: 1.091
- C6-H21: 1.091
- C8-H22: 1.094
- O11-H23: 0.970
- C12-H24: 1.087
- C12-H25: 1.092

angle: value (degrees)
- N1-C2-C3: 110.7
- N1-C2-C6: 110.1
- N1-C2-C12: 115.2
- C3-C2-C6: 104.8
- C3-C2-C12: 112.3
- C6-C2-C12: 102.9
- C2-C3-C4: 104.4
- C3-C4-C5: 102.3
- C4-C5-C6: 103.8
- C5-C6-O7: 109.9
- C5-C6-C2: 106.6
- O7-C6-C2: 106.7
- C6-O7-C8: 107.6
- O7-C8-C9: 109.7

N[C@]12CCC[C@@H]1O[C@H](C(=O)O)C2

bond: length (Å)
- N1-C2: 1.474
- C2-C3: 1.523
- C3-C4: 1.566
- C4-C5: 1.564
- C5-C6: 1.510
- C6-O7: 1.406
- O7-C8: 1.440
- C8-C9: 1.523
- C9=O10: 1.202
- C9-O11: 1.331
- C8-C12: 1.571
- C6-C2: 1.517
- C12-C2: 1.521
- N1-H13: 1.013
- N1-H14: 1.014
- C3-H15: 1.090
- C3-H16: 1.089
- C4-H17: 1.087
- C4-H18: 1.089
- C5-H19: 1.086
- C5-H20: 1.090
- C6-H21: 1.100
- C8-H22: 1.088
- O11-H23: 0.986
- C12-H24: 1.088
- C12-H25: 1.089

angle: value (degrees)
- N1-C2-C3: 112.6
- N1-C2-C6: 109.1
- N1-C2-C12: 107.1
- C3-C2-C6: 100.2
- C3-C2-C12: 126.7
- C6-C2-C12: 98.9
- C2-C3-C4: 102.2
- C3-C4-C5: 107.3
- C4-C5-C6: 100.6
- C5-C6-O7: 122.2
- C5-C6-C2: 104.6
- O7-C6-C2: 104.9
- C6-O7-C8: 104.7
- O7-C8-C9: 109.3

N[C@]12CCC[C@@H]1OCC2

bond: length (Å)
- N1-C2: 1.465
- C2-C3: 1.519
- C3-C4: 1.563
- C4-C5: 1.562
- C5-C6: 1.509
- C6-O7: 1.413
- O7-C8: 1.445
- C8-C9: 1.559
- C6-C2: 1.516
- C9-C2: 1.526
- N1-H10: 1.012
- N1-H11: 1.013
- C3-H12: 1.089
- C3-H13: 1.091
- C4-H14: 1.089
- C4-H15: 1.087
- C5-H16: 1.087
- C5-H17: 1.086
- C6-H18: 1.101
- C8-H19: 1.089
- C8-H20: 1.091
- C9-H21: 1.088
- C9-H22: 1.090

angle: value (degrees)
- N1-C2-C3: 107.9
- N1-C2-C6: 108.5
- N1-C2-C9: 112.9
- C3-C2-C6: 100.4
- C3-C2-C9: 126.0
- C6-C2-C9: 98.8
- C2-C3-C4: 102.2
- C3-C4-C5: 107.4
- C4-C5-C6: 100.6
- C5-C6-O7: 122.3
- C5-C6-C2: 104.6
- O7-C6-C2: 104.3
- C6-O7-C8: 104.1
- O7-C8-C9: 107.7